Calculated effects of one substituent (isolated molecules, 298.15 K, machine-learned potential, ±0.02 eV)

Bond dissociation enthalpy

substituent     molecule             product                       bond dissociation enthalpy (eV)
cyclobutyl      O=C(O)CC(=O)C1CCC1   O=C(O)[CH]C(=O)C1CCC1 + [H]   3.964
difluoromethyl  O=C(O)CC(=O)C(F)F    O=C(O)[CH]C(=O)C(F)F + [H]    4.023
cyanomethyl     N#CCC(=O)CC(=O)O     N#CCC(=O)[CH]C(=O)O + [H]     4.085
acetamido       CC(=O)NC(=O)CC(=O)O  CC(=O)NC(=O)[CH]C(=O)O + [H]  4.088
acetoxy         CC(=O)OC(=O)CC(=O)O  CC(=O)OC(=O)[CH]C(=O)O + [H]  4.099

substituent      molecule        product                  bond dissociation enthalpy (eV)
carboxy          O=C(O)COCCl     [CH2]C(=O)O + [O]CCl     3.445
trifluoromethyl  FC(F)(F)COCCl   [CH2]C(F)(F)F + [O]CCl   3.659
bromo            ClCOCBr         [O]CCl + [CH2]Br         3.725
hydroxymethyl    OCCOCCl         [CH2]CO + [O]CCl         3.794
phenoxy          ClCOCOc1ccccc1  [O]CCl + [CH2]Oc1ccccc1  3.853

Hydration of the carbonyl group with O

substituent     molecule                   product                      reaction enthalpy (eV)
nitro           O=C(O)CC(=O)C[N+](=O)[O-]  O=C(O)CC(O)(O)C[N+](=O)[O-]  -0.527
vinyl           C=CCC(=O)CC(=O)O           C=CCC(O)(O)CC(=O)O           -0.463
fluoro          O=C(O)CC(=O)CF             O=C(O)CC(O)(O)CF             -0.450
methylsulfonyl  CS(=O)(=O)CC(=O)CC(=O)O    CS(=O)(=O)CC(O)(O)CC(=O)O    -0.418
2-thienyl       O=C(O)CC(=O)Cc1cccs1       O=C(O)CC(O)(O)Cc1cccs1       -0.401